Proton affinity by substituent, computed (isolated molecules, 298.15 K, ±0.4 kcal/mol)

| substituent | molecule | product | proton affinity (kcal/mol) |
| --- | --- | --- | --- |
| bromo | OC(O)CBr | OC([OH2+])CBr | 183.9 |
| benzyl | OC(O)CCc1ccccc1 | OC([OH2+])CCc1ccccc1 | 199.2 |
| trifluoromethyl | OC(O)CC(F)(F)F | OC([OH2+])CC(F)(F)F | 182.0 |
| phenoxy | OC(O)COc1ccccc1 | OC([OH2+])COc1ccccc1 | 192.5 |
| fluoromethyl | OC(O)CCF | OC([OH2+])CCF | 191.4 |
| allyl | C=CCCC(O)O | C=CCCC(O)[OH2+] | 195.7 |
| propargyl | C#CCCC(O)O | C#CCCC(O)[OH2+] | 195.8 |
| hydroxymethyl | OCCC(O)O | OCCC(O)[OH2+] | 202.0 |
| hydroxy | OCC(O)O | OCC(O)[OH2+] | 188.2 |
| 4-methoxyphenyl | COc1ccc(CC(O)O)cc1 | COc1ccc(CC(O)[OH2+])cc1 | 196.2 |